# Computed bond lengths and angles (gas phase, atoms numbered as in the SMILES, hydrogens last)

## c1ccc(CS[C@@H]2CC[C@H]3CCC[C@H]32)cc1

bond: length (Å)
C1:C2: 1.388
C2:C3: 1.393
C3:C4: 1.392
C4-C5: 1.501
C5-S6: 1.817
S6-C7: 1.801
C7-C8: 1.525
C8-C9: 1.526
C9-C10: 1.539
C10-C11: 1.535
C11-C12: 1.529
C12-C13: 1.529
C13-C14: 1.533
C4:C15: 1.396
C15:C16: 1.388
C16:C1: 1.393
C14-C7: 1.537
C14-C10: 1.562
C1-H17: 1.081
C2-H18: 1.081
C3-H19: 1.083
C5-H20: 1.090
C5-H21: 1.089
C7-H22: 1.094
C8-H23: 1.090
C8-H24: 1.092
C9-H25: 1.089
C9-H26: 1.093
C10-H27: 1.090
C11-H28: 1.090
C11-H29: 1.092
C12-H30: 1.093
C12-H31: 1.089
C13-H32: 1.090
C13-H33: 1.092
C14-H34: 1.091
C15-H35: 1.082
C16-H36: 1.081

angle: value (degrees)
C2-C1-C16: 119.6
C1-C2-C3: 120.0
C2-C3-C4: 120.7
C3-C4-C5: 120.5
C3-C4-C15: 118.8
C5-C4-C15: 120.6
C4-C5-S6: 113.2
C5-S6-C7: 100.2
S6-C7-C8: 116.6
S6-C7-C14: 110.3
C8-C7-C14: 104.6
C7-C8-C9: 101.5
C8-C9-C10: 104.4
C9-C10-C11: 114.2

## C=C[C@@H](OC/C=C/NC(C)=O)c1ccc(C)cc1

bond: length (Å)
C1=C2: 1.331
C2-C3: 1.504
C3-O4: 1.425
O4-C5: 1.427
C5-C6: 1.492
C6=C7: 1.333
C7-N8: 1.391
N8-C9: 1.373
C9-C10: 1.507
C9=O11: 1.214
C3-C12: 1.511
C12:C13: 1.388
C13:C14: 1.394
C14:C15: 1.391
C15-C16: 1.503
C15:C17: 1.399
C17:C18: 1.387
C18:C12: 1.395
C1-H19: 1.081
C1-H20: 1.080
C2-H21: 1.084
C3-H22: 1.100
C5-H23: 1.089
C5-H24: 1.096
C6-H25: 1.085
C7-H26: 1.081
N8-H27: 1.005
C10-H28: 1.089
C10-H29: 1.085
C10-H30: 1.091
C13-H31: 1.083
C14-H32: 1.083
C16-H33: 1.091
C16-H34: 1.090
C16-H35: 1.089
C17-H36: 1.083
C18-H37: 1.082

angle: value (degrees)
C1-C2-C3: 125.6
C2-C3-O4: 105.6
C2-C3-C12: 113.5
O4-C3-C12: 113.5
C3-O4-C5: 114.5
O4-C5-C6: 112.7
C5-C6-C7: 122.1
C6-C7-N8: 123.9
C7-N8-C9: 122.1
N8-C9-C10: 114.4
N8-C9-O11: 122.5
C10-C9-O11: 123.1
C3-C12-C13: 120.7
C3-C12-C18: 120.6

## NC/C=C/[C@@H](O)c1ccc(F)cc1

bond: length (Å)
N1-C2: 1.463
C2-C3: 1.495
C3=C4: 1.333
C4-C5: 1.500
C5-O6: 1.424
C5-C7: 1.509
C7:C8: 1.394
C8:C9: 1.389
C9:C10: 1.384
C10-F11: 1.345
C10:C12: 1.381
C12:C13: 1.392
C13:C7: 1.392
N1-H14: 1.012
N1-H15: 1.011
C2-H16: 1.095
C2-H17: 1.092
C3-H18: 1.086
C4-H19: 1.086
C5-H20: 1.095
O6-H21: 0.959
C8-H22: 1.082
C9-H23: 1.080
C12-H24: 1.080
C13-H25: 1.079

angle: value (degrees)
N1-C2-C3: 109.4
C2-C3-C4: 124.1
C3-C4-C5: 123.7
C4-C5-O6: 110.6
C4-C5-C7: 111.0
O6-C5-C7: 108.0
C5-C7-C8: 119.3
C5-C7-C13: 121.4
C8-C7-C13: 119.3
C7-C8-C9: 121.0
C8-C9-C10: 118.3
C9-C10-F11: 118.8
C9-C10-C12: 122.3
F11-C10-C12: 118.9

## CC(=O)OCC(=O)NC[N+](=O)[O-]

bond: length (Å)
C1-C2: 1.496
C2=O3: 1.208
C2-O4: 1.343
O4-C5: 1.435
C5-C6: 1.519
C6=O7: 1.212
C6-N8: 1.370
N8-C9: 1.407
C9-N10: 1.528
N10=O11: 1.215
N10-O12: 1.218
C1-H13: 1.084
C1-H14: 1.089
C1-H15: 1.086
C5-H16: 1.083
C5-H17: 1.089
N8-H18: 1.010
C9-H19: 1.084
C9-H20: 1.084

angle: value (degrees)
C1-C2-O3: 125.3
C1-C2-O4: 111.3
O3-C2-O4: 123.4
C2-O4-C5: 116.9
O4-C5-C6: 113.0
C5-C6-O7: 121.7
C5-C6-N8: 115.4
O7-C6-N8: 122.9
C6-N8-C9: 118.8
N8-C9-N10: 112.7
C9-N10-O11: 118.7
C9-N10-O12: 114.9
O11-N10-O12: 126.5

## C1CN[C@@H]2CSCC[C@@H]3CCC[C@@]32C1

bond: length (Å)
C1-C2: 1.514
C2-N3: 1.457
N3-C4: 1.468
C4-C5: 1.531
C5-S6: 1.798
S6-C7: 1.801
C7-C8: 1.525
C8-C9: 1.534
C9-C10: 1.544
C10-C11: 1.524
C11-C12: 1.526
C12-C13: 1.549
C13-C14: 1.540
C14-C1: 1.519
C13-C4: 1.549
C13-C9: 1.571
C1-H15: 1.091
C1-H16: 1.092
C2-H17: 1.102
C2-H18: 1.090
N3-H19: 1.012
C4-H20: 1.101
C5-H21: 1.092
C5-H22: 1.088
C7-H23: 1.090
C7-H24: 1.090
C8-H25: 1.092
C8-H26: 1.094
C9-H27: 1.092
C10-H28: 1.091
C10-H29: 1.092
C11-H30: 1.091
C11-H31: 1.090
C12-H32: 1.093
C12-H33: 1.089
C14-H34: 1.096
C14-H35: 1.093

angle: value (degrees)
C2-C1-C14: 108.9
C1-C2-N3: 108.7
C2-N3-C4: 113.7
N3-C4-C5: 105.9
N3-C4-C13: 108.6
C5-C4-C13: 115.5
C4-C5-S6: 116.3
C5-S6-C7: 101.6
S6-C7-C8: 115.0
C7-C8-C9: 117.6
C8-C9-C10: 112.7
C8-C9-C13: 120.1
C10-C9-C13: 105.6
C9-C10-C11: 105.5